**Conformers of C#C[C@@H]1C[C@@H](O[C@@H]2CC[C@H](Br)[C@H](CN)N2)CC[C@@H]2[C@@H]1C[C@@H]2SC, calculated (gas phase, atoms numbered as in the SMILES, hydrogens last, ±0.4 kJ/mol)**

conformer  shape                                                                                                                                                                 relative energy (kJ/mol)
1          C4-C5-O6-C7 -170°; C5-O6-C7-C8 -170°; C10-C12-C13-N14 49°; C12-C13-N14-H38 55°; C20-C21-S22-C23 178°; O6 on C7 equatorial; Br11 on C10 axial; C13 on C12 equatorial   0.00
2          C4-C5-O6-C7 -111°; C5-O6-C7-C8 62°; C10-C12-C13-N14 52°; C12-C13-N14-H38 -84°; C20-C21-S22-C23 176°; O6 on C7 equatorial; Br11 on C10 axial; C13 on C12 equatorial    2.13
3          C4-C5-O6-C7 -160°; C5-O6-C7-C8 -168°; C10-C12-C13-N14 169°; C12-C13-N14-H38 51°; C20-C21-S22-C23 -39°; O6 on C7 equatorial; Br11 on C10 axial; C13 on C12 equatorial  4.79
4          C4-C5-O6-C7 -76°; C5-O6-C7-C8 -158°; C10-C12-C13-N14 160°; C12-C13-N14-H38 -77°; C20-C21-S22-C23 -39°; O6 on C7 equatorial; Br11 on C10 axial; C13 on C12 equatorial  17.42
5          C4-C5-O6-C7 -77°; C5-O6-C7-C8 89°; C10-C12-C13-N14 56°; C12-C13-N14-H38 -158°; C20-C21-S22-C23 179°; O6 on C7 equatorial; Br11 on C10 axial; C13 on C12 equatorial    23.18